Calculated positions (Å), relaxed molecules. Atoms in the order of the SMILES, hydrogens last

## C=C(C)[C@H]1CC[C@H]1[C@H]1CO1

atom,x (Å),y (Å),z (Å)
C1,1.677,-0.402,-1.771
C2,1.439,-0.004,-0.520
C3,2.244,-0.506,0.643
C4,0.370,0.982,-0.172
C5,-0.615,1.526,-1.225
C6,-1.710,1.524,-0.135
C7,-0.859,0.519,0.677
C8,-1.257,-0.899,0.410
C9,-1.134,-1.939,1.428
O10,-2.408,-1.359,1.130
H11,1.101,-0.028,-2.606
H12,2.466,-1.109,-1.991
H13,3.012,-1.209,0.325
H14,2.729,0.325,1.160
H15,1.601,-1.002,1.373
H16,0.830,1.822,0.357
H17,-0.368,2.472,-1.702
H18,-0.826,0.787,-1.995
H19,-1.775,2.484,0.372
H20,-2.709,1.198,-0.417
H21,-0.805,0.682,1.752
H22,-1.244,-1.214,-0.628
H23,-1.022,-2.974,1.132
H24,-0.735,-1.677,2.400

## O=C(CCO)NCOc1ccccc1

atom,x (Å),y (Å),z (Å)
O1,-1.453,-0.360,2.307
C2,-0.240,-0.401,2.183
C3,0.665,0.687,2.702
C4,0.848,1.770,1.636
O5,1.573,1.294,0.515
N6,0.401,-1.404,1.514
C7,-0.286,-2.363,0.700
O8,0.078,-2.243,-0.665
C9,-0.234,-1.079,-1.314
C10,0.482,-0.837,-2.486
C11,0.230,0.307,-3.227
C12,-0.728,1.226,-2.802
C13,-1.435,0.979,-1.634
C14,-1.198,-0.172,-0.880
H15,0.196,1.119,3.584
H16,1.645,0.294,2.973
H17,1.426,2.589,2.060
H18,-0.127,2.160,1.338
H19,0.948,0.950,-0.130
H20,1.392,-1.306,1.372
H21,-1.354,-2.232,0.865
H22,0.007,-3.377,0.956
H23,1.230,-1.554,-2.794
H24,0.789,0.488,-4.134
H25,-0.917,2.121,-3.377
H26,-2.182,1.680,-1.291
H27,-1.757,-0.336,0.030